Computed effects of one substituent (gas phase, 298.15 K, machine-learned potential, ±2 kJ/mol)

Bond dissociation enthalpy:

substituent	molecule	product	bond dissociation enthalpy (kJ/mol)
mercapto	NC(=O)c1cccc2cc(S)[nH]c12	NC(=O)c1cccc2c1[N]C(S)=C2 + [H]	373.0
vinyl	C=Cc1cc2cccc(C(N)=O)c2[nH]1	C=CC1=Cc2cccc(C(N)=O)c2[N]1 + [H]	384.7
cyclopropyl	NC(=O)c1cccc2cc(C3CC3)[nH]c12	NC(=O)c1cccc2c1[N]C(C1CC1)=C2 + [H]	376.0
cyano	N#Cc1cc2cccc(C(N)=O)c2[nH]1	N#CC1=Cc2cccc(C(N)=O)c2[N]1 + [H]	397.0
chloro	NC(=O)c1cccc2cc(Cl)[nH]c12	NC(=O)c1cccc2c1[N]C(Cl)=C2 + [H]	378.2

substituent	molecule	product	bond dissociation enthalpy (kJ/mol)
methoxy	COCNC(=O)CCN	[CH2]OC + [NH]C(=O)CCN	406.7
trifluoromethyl	NCCC(=O)NCC(F)(F)F	[NH]C(=O)CCN + [CH2]C(F)(F)F	414.3
vinyl	C=CCNC(=O)CCN	[CH2]C=C + [NH]C(=O)CCN	342.6
isopropyl	CC(C)CNC(=O)CCN	[CH2]C(C)C + [NH]C(=O)CCN	409.0
aminomethyl	NCCNC(=O)CCN	[CH2]CN + [NH]C(=O)CCN	409.8

Oxidation of the sulfur atom with hydrogen peroxide with OO:

substituent	molecule	product	reaction enthalpy (kJ/mol)
4-cyanophenyl	N#Cc1ccc(CSCc2ccncc2)cc1	N#Cc1ccc(CS(=O)Cc2ccncc2)cc1 + O	-214.2
H	CSCc1ccncc1	CS(=O)Cc1ccncc1 + O	-219.2
acetoxy	CC(=O)OCSCc1ccncc1	CC(=O)OCS(=O)Cc1ccncc1 + O	-201.1
4-pyridyl	c1cc(CSCc2ccncc2)ccn1	O=S(Cc1ccncc1)Cc1ccncc1 + O	-213.9
4-chlorophenyl	Clc1ccc(CSCc2ccncc2)cc1	O=S(Cc1ccncc1)Cc1ccc(Cl)cc1 + O	-215.1